Geometry, computed (isolated molecules, Å, at the energy minimum):

**CS(=O)(=O)[C@@H]1CCC[C@@H](O)C1, C7H14O3S**

Rotational constants (GHz): 1.806, 0.649, 0.575

25
CS(=O)(=O)[C@@H]1CCC[C@@H](O)C1
H 0.57 -1.32 2.41
H -0.33 -0.20 -1.34
C -0.22 2.64 -1.84
H -0.76 3.55 -2.10
H -1.34 -2.54 1.43
H -2.32 -0.71 0.03
C 0.93 0.46 0.30
H 2.27 -2.32 -0.54
O 1.86 -1.47 -0.69
H -1.52 -0.07 1.46
H 0.80 1.01 1.23
H -0.60 -2.49 -0.16
C -0.44 0.26 -0.36
H 0.73 2.88 -1.39
H 1.15 -2.75 1.57
H -0.11 2.01 -2.72
C 0.67 -1.78 1.42
C -0.70 -1.95 0.78
C 1.58 -0.89 0.59
C -1.35 -0.59 0.52
H 1.60 1.03 -0.35
S -1.25 1.82 -0.66
O -2.51 1.54 -1.30
O -1.23 2.59 0.56
H 2.52 -0.71 1.12

**CS(=O)(=O)[C@@H]1CCC[C@@H](S(C)(=O)=O)C1, C8H16O4S2**

Rotational constants (GHz): 1.061, 0.354, 0.314

30
CS(=O)(=O)[C@@H]1CCC[C@@H](S(C)(=O)=O)C1
H 1.03 3.62 -2.14
H -0.36 -1.39 3.65
H 0.54 -0.12 -2.61
O -1.17 2.05 -2.87
C 0.91 -0.35 -0.51
H -0.09 0.65 1.12
H -2.89 -1.39 -0.40
H -0.79 -2.27 0.58
H -1.04 -1.76 -1.96
C 0.50 -0.73 3.60
H 1.90 2.38 -1.20
C -2.01 -0.74 -0.34
H 1.27 -1.37 -0.71
S -0.34 1.81 -1.72
H 1.64 2.16 -2.96
C 1.24 2.55 -2.04
C -1.30 -0.74 -1.69
O 2.45 -0.04 2.03
S 1.33 -0.94 2.05
C 0.01 0.05 -1.67
H 1.23 -1.01 4.35
C 0.16 -0.37 0.83
O 1.55 -2.35 1.85
H -1.95 -0.35 -2.48
H -2.36 0.26 -0.10
H 1.79 0.28 -0.43
H -1.62 -1.22 1.72
O -0.78 2.26 -0.42
H 0.22 0.31 3.71
C -1.09 -1.24 0.77

**CS(=O)(=O)[C@@H]1CCC[C@H](S(C)(=O)=O)C1, C8H16O4S2**

Rotational constants (GHz): 1.063, 0.312, 0.273

30
CS(=O)(=O)[C@@H]1CCC[C@H](S(C)(=O)=O)C1
H -2.10 -2.55 -1.40
H -0.14 -1.08 1.74
S 1.61 2.22 -0.66
O 1.58 3.55 -0.12
C -0.48 -1.03 0.70
H -0.83 2.86 0.67
C 0.51 -0.23 -0.13
H 0.93 1.29 1.36
H 1.50 -0.69 -0.05
H 3.90 2.22 -0.92
S -0.45 -2.77 0.28
H -0.44 -2.29 -2.04
H -2.84 1.44 1.07
C 3.22 1.56 -0.38
O 1.27 2.00 -2.04
O 0.93 -3.18 0.25
C -1.89 -0.44 0.66
C -1.07 -2.87 -1.37
C 0.52 1.22 0.35
C -1.85 1.01 1.13
H 3.28 0.55 -0.78
C -0.87 1.84 0.30
H -0.99 -3.93 -1.63
H -1.55 1.03 2.18
H -2.26 -0.47 -0.37
H 0.22 -0.24 -1.18
O -1.38 -3.44 1.14
H -1.21 1.87 -0.74
H 3.44 1.59 0.68
H -2.56 -1.04 1.27

**CS(=O)(=O)O[C@@H]1CCC[C@H](N)C1, C7H15NO3S**

Rotational constants (GHz): 1.687, 0.453, 0.398

27
CS(=O)(=O)O[C@@H]1CCC[C@H](N)C1
H -1.48 -3.33 -2.47
H -0.15 1.96 1.47
H -1.74 -3.78 -0.75
H 0.62 0.56 -2.30
H 2.65 0.97 0.88
N 1.06 1.05 2.97
H -1.07 0.67 -0.54
H 0.28 0.76 3.54
H 0.69 2.57 -0.85
H -0.73 -0.44 1.62
H -3.14 -3.49 -1.82
H 2.19 2.65 1.12
O -2.87 -1.35 0.07
H 2.32 2.12 -1.31
C -2.12 -3.21 -1.60
C 0.14 -0.12 1.05
H 1.73 -0.29 -1.21
C 1.46 1.80 -0.72
H 1.38 1.93 3.35
C 1.84 1.69 0.75
H 0.92 -0.87 1.17
C 0.65 1.22 1.58
O -2.55 -0.73 -2.28
C -0.22 -0.00 -0.41
O -0.61 -1.33 -0.90
C 0.94 0.47 -1.26
S -2.16 -1.51 -1.15